A relaxed molecule: calculated positions (Å); atoms in the order of the SMILES, hydrogens last

Nc1ccc(/C=C\[C@H]2C[C@H]2Br)cc1:

Positions:
N1 -0.313 -4.285 -0.871
C2 0.130 -3.016 -0.494
C3 0.962 -2.853 0.614
C4 1.354 -1.586 1.018
C5 0.917 -0.438 0.351
C6 1.360 0.886 0.809
C7 0.647 2.022 0.807
C8 -0.773 2.139 0.421
C9 -1.517 3.418 0.732
C10 -1.217 3.065 -0.683
Br11 0.072 4.077 -1.661
C12 0.100 -0.614 -0.769
C13 -0.291 -1.878 -1.186
H14 0.301 -5.034 -0.602
H15 -0.580 -4.360 -1.838
H16 1.303 -3.724 1.159
H17 2.008 -1.483 1.875
H18 2.370 0.933 1.201
H19 1.133 2.928 1.145
H20 -1.342 1.222 0.476
H21 -2.545 3.360 1.059
H22 -0.936 4.216 1.169
H23 -2.017 2.743 -1.330
H24 -0.209 0.249 -1.343
H25 -0.918 -1.988 -2.061

Double bond: C6=C7
Aromatic bonds: C2:C3, C2:C13, C3:C4, C4:C5, C5:C12, C12:C13

Angles: N1–C2–C3 121°, N1–C2–C13 121°, C3–C2–C13 119°, C2–C3–C4 120°, C3–C4–C5 122°, C4–C5–C6 120°, C4–C5–C12 118°, C6–C5–C12 123°, C5–C6–C7 127°, C6–C7–C8 125°, C7–C8–C9 119°, C7–C8–C10 122°, C9–C8–C10 59°, C8–C9–C10 60°, C8–C10–C9 61°, C8–C10–Br11 120°, C9–C10–Br11 120°, C5–C12–C13 121°, C2–C13–C12 121°